Calculated vibrations (isolated molecules, harmonic):

COC(=O)c1cccc(Br)n1, C7H6BrNO2:

Vibrational wavenumbers, cm⁻¹: 36, 104, 105, 156, 166, 206, 245, 307, 344, 365, 434, 513, 528, 653, 726, 746, 776, 840, 867, 941, 1003, 1014, 1016, 1098, 1149, 1168, 1181, 1186, 1229, 1281, 1356, 1437, 1466, 1488, 1497, 1506, 1608, 1624, 1776, 3067, 3150, 3185, 3202, 3227, 3232
Zero-point energy: 318.2 kJ/mol
Entropy at 298.15 K (vibrations below 60 cm^-1 counted as 60): 426.3 J/(mol K)
Rotational constants (GHz): 1.488, 0.420, 0.328

C=C[C@@H](CO)O/C=C/CC(=O)O, C8H12O4:

Vibrational wavenumbers, cm⁻¹: 26, 37, 45, 72, 99, 127, 153, 206, 212, 292, 316, 328, 348, 413, 448, 491, 520, 536, 637, 654, 664, 705, 801, 840, 897, 947, 953, 955, 963, 1016, 1050, 1091, 1121, 1127, 1155, 1178, 1206, 1235, 1246, 1291, 1301, 1319, 1331, 1357, 1372, 1395, 1423, 1436, 1461, 1466, 1505, 1696, 1717, 1820, 3017, 3029, 3046, 3100, 3121, 3145, 3163, 3185, 3227, 3241, 3772, 3822
Zero-point energy: 513.6 kJ/mol
Entropy at 298.15 K (vibrations below 60 cm^-1 counted as 60): 483.4 J/(mol K)
Rotational constants (GHz): 1.854, 0.400, 0.344